## Calculated conformers of CS(=O)(=O)c1ccnc([C@H]2CO2)n1 (gas phase, atoms numbered as in the SMILES, hydrogens last, machine-learned potential, ±0.4 kJ/mol)

conformer: shape | relative energy (kJ/mol)
1: C1-S2-C5-C6 134°; N8-C9-C10-C11 150° | 0.00
2: C1-S2-C5-C6 -137°; N8-C9-C10-C11 -24° | 2.64
3: C1-S2-C5-C6 141°; N8-C9-C10-C11 -27° | 4.19